Calculated acidities (gas phase, 298.15 K, from a machine-learned potential, ±0.6 kcal/mol):

CS(=O)(=O)Cc1cccc(B(O)O)c1

ion formed	atom	deprotonation enthalpy (kcal/mol)
CS(=O)(=O)Cc1cccc(B([O-])O)c1	O	344.3
CS(=O)(=O)[CH-]c1cccc(B(O)O)c1	C	349.3
[CH2-]S(=O)(=O)Cc1cccc(B(O)O)c1	C	361.0

NNc1c(F)cccc1CC1(Br)CCNC1

ion formed	atom	deprotonation enthalpy (kcal/mol)
N[N-]c1c(F)cccc1CC1(Br)CCNC1	N	352.2
NNc1c(F)cccc1CC1(Br)CC[N-]C1	N	378.8

CC(C)CN=CCCO

ion formed	atom	deprotonation enthalpy (kcal/mol)
CC(C)CN=CCC[O-]	O	373.4

CS(=O)(=O)C1CC(O)CO1

ion formed	atom	deprotonation enthalpy (kcal/mol)
[CH2-]S(=O)(=O)C1CC(O)CO1	C	359.4
CS(=O)(=O)C1CC([O-])CO1	O	361.9
CS(=O)(=O)[C-]1CC(O)CO1	C	367.8

CN(C)CC(CCC(N)=O)C(C)(C)C

ion formed	atom	deprotonation enthalpy (kcal/mol)
CN(C)CC(CCC([NH-])=O)C(C)(C)C	N	359.8
CN(C)CC(C[CH-]C(N)=O)C(C)(C)C	C	371.6

C=CC(C)CC(C=C)C(N)=O

ion formed	atom	deprotonation enthalpy (kcal/mol)
C=CC(C)CC(C=C)C([NH-])=O	N	356.1
C=C[C-](CC(C)C=C)C(N)=O	C	357.8

C#Cc1cccc(Cc2ccccc2)n1

ion formed	atom	deprotonation enthalpy (kcal/mol)
[C-]#Cc1cccc(Cc2ccccc2)n1	C	367.3

CNc1ccc(CNCCC2CCC(C(C)(C)C)C2)cc1

ion formed	atom	deprotonation enthalpy (kcal/mol)
C[N-]c1ccc(CNCCC2CCC(C(C)(C)C)C2)cc1	N	359.1
CNc1ccc(C[N-]CCC2CCC(C(C)(C)C)C2)cc1	N	381.1

NCc1cccc(C(=O)O)c1C=O

ion formed	atom	deprotonation enthalpy (kcal/mol)
NCc1cccc(C(=O)[O-])c1C=O	O	328.8